Enthalpies of isomers, calculated (isolated molecules, 298.15 K)

C14H19N3O2S (±0.013 eV)

isomer: relative enthalpy (eV)
- O[C@H]([C@H]1CNc2ccncc21)N1CC[C@H]2COS[C@@H]2C1: 0.073
- O[C@H]([C@H]1CNc2ccncc21)N1CC[C@H]2COS[C@H]2C1: 0.011
- O[C@H]([C@H]1CNc2ccncc21)N1CC[C@@H]2COS[C@H]2C1: 0.073
- O[C@H]([C@H]1CNc2ccncc21)N1CC[C@@H]2COS[C@@H]2C1: 0.000

C11H17NO2 (±0.03 eV)

- COC[C@H](N)Cc1ccc(OC)cc1: 0.000
- CCOc1ccc(OC)c(N(C)C)c1: 0.372

C17H25ClN4OSi (±0.015 eV)

- C#CN1C[C@H](Oc2cnncn2)C[C@@](Cl)(C(=C)[Si](C)(CC)CC)C1: 0.000
- C#CN1C[C@H](Oc2cnncn2)C[C@](Cl)(C(=C)[Si](C)(CC)CC)C1: 0.045

C7H13N (±0.008 eV)

- C/N=C(/C)C1CCC1: 0.062
- C/N=C(\C)C1CCC1: 0.000

C6H11Br (±0.007 eV)

- C/C(=C\Br)C(C)C: 0.000
- C/C(=C/Br)C(C)C: 0.014

C9H14N2O3 (±0.01 eV)

- CC(=O)N[C@H]1C[C@@H](C(N)=O)CCC1=O: 0.108
- CC(=O)N[C@H]1C[C@H](C(N)=O)CCC1=O: 0.000